Bond lengths and angles of C[S@@](=O)C1=CCC[C@H]1[C@@H]1CO1, computed (gas phase, atoms numbered as in the SMILES, hydrogens last)

{"bond": "C1-S2", "length_angstrom": 1.798}
{"bond": "S2=O3", "length_angstrom": 1.482}
{"bond": "S2-C4", "length_angstrom": 1.777}
{"bond": "C4=C5", "length_angstrom": 1.335}
{"bond": "C5-C6", "length_angstrom": 1.502}
{"bond": "C6-C7", "length_angstrom": 1.538}
{"bond": "C7-C8", "length_angstrom": 1.545}
{"bond": "C8-C9", "length_angstrom": 1.501}
{"bond": "C9-C10", "length_angstrom": 1.461}
{"bond": "C10-O11", "length_angstrom": 1.432}
{"bond": "C8-C4", "length_angstrom": 1.515}
{"bond": "O11-C9", "length_angstrom": 1.431}
{"bond": "C1-H12", "length_angstrom": 1.088}
{"bond": "C1-H13", "length_angstrom": 1.087}
{"bond": "C1-H14", "length_angstrom": 1.087}
{"bond": "C5-H15", "length_angstrom": 1.080}
{"bond": "C6-H16", "length_angstrom": 1.089}
{"bond": "C6-H17", "length_angstrom": 1.093}
{"bond": "C7-H18", "length_angstrom": 1.088}
{"bond": "C7-H19", "length_angstrom": 1.092}
{"bond": "C8-H20", "length_angstrom": 1.095}
{"bond": "C9-H21", "length_angstrom": 1.087}
{"bond": "C10-H22", "length_angstrom": 1.083}
{"bond": "C10-H23", "length_angstrom": 1.082}

{"angle": "C1-S2-O3", "value_degrees": 105.8}
{"angle": "C1-S2-C4", "value_degrees": 98.2}
{"angle": "O3-S2-C4", "value_degrees": 106.4}
{"angle": "S2-C4-C5", "value_degrees": 120.4}
{"angle": "S2-C4-C8", "value_degrees": 125.8}
{"angle": "C5-C4-C8", "value_degrees": 112.5}
{"angle": "C4-C5-C6", "value_degrees": 111.5}
{"angle": "C5-C6-C7", "value_degrees": 103.2}
{"angle": "C6-C7-C8", "value_degrees": 106.1}
{"angle": "C7-C8-C9", "value_degrees": 111.4}
{"angle": "C7-C8-C4", "value_degrees": 101.8}
{"angle": "C9-C8-C4", "value_degrees": 115.5}
{"angle": "C8-C9-C10", "value_degrees": 121.4}
{"angle": "C8-C9-O11", "value_degrees": 116.7}